Calculated molecules in contact (gas phase, best geometry found, against the relaxed molecules far apart, machine-learned potential, ±0.4 kJ/mol):

pair: energy gained on contact (kJ/mol) | closest contact
- C1CC1C1CC1 with CN(C)C: 12 | H···N 2.50 Å
- CO[C@@H](Cl)CN with Clc1ccccc1: 19 | H···C 2.78 Å
- C=C=C with COC=O: 13 | H···O 2.49 Å
- CS(=O)(=O)CN with CN(C)C: 29 | H···H 2.44 Å
- OCCCCF with CC#N: 28 | H···N 2.03 Å
- C=C/C=N/SC with CN(C)C: 7 | H···N 2.45 Å
- COCSCF with CCl: 15 | O···H 2.44 Å
- C#N with CSSC: 15 | H···S 2.62 Å